**Computed geometry (gas phase, Å, at the energy minimum)**

**CC[C@@H]1CCC(=O)[C@@H](O)C1, C8H14O2**

Rotational constants (GHz): 2.054, 1.016, 0.781

24
C8H14O2
C 1.7971 -1.0911 1.7834
C 0.7433 -0.0224 1.5287
C 0.8187 0.5956 0.1296
C -0.1965 1.7281 -0.0457
C -1.6422 1.2157 -0.1185
C -1.7608 0.1464 -1.1682
O -2.5553 0.1801 -2.0854
C -0.7706 -0.9947 -1.0607
O -0.9127 -1.8803 -2.1368
C 0.6443 -0.4173 -1.0050
H 2.7983 -0.7024 1.5938
H 1.7612 -1.4341 2.8161
H 1.6514 -1.9609 1.1442
H -0.2472 -0.4453 1.7092
H 0.8638 0.7836 2.2567
H 1.8178 1.0292 0.0277
H -0.1072 2.4462 0.7708
H 0.0259 2.2659 -0.9698
H -1.9284 0.7782 0.8410
H -2.3443 2.0135 -0.3501
H -0.9842 -1.5198 -0.1210
H -1.6599 -1.5454 -2.6513
H 0.8355 0.0723 -1.9630
H 1.3519 -1.2414 -0.9259

**CC[C@@H]1CCC(=O)[C@H](O)C1, C8H14O2**

Rotational constants (GHz): 2.312, 0.874, 0.676

24
C8H14O2
C 1.5427 1.3893 -2.1766
C 1.6386 1.0157 -0.7036
C 0.3118 0.5897 -0.0800
C 0.4681 0.3961 1.4272
C -0.8458 -0.0173 2.0991
C -1.4265 -1.2172 1.4049
O -1.7311 -2.2482 1.9680
C -1.5763 -1.0955 -0.0973
O -2.0491 -2.2924 -0.6486
C -0.2358 -0.6902 -0.7081
H 0.7897 2.1632 -2.3311
H 2.4938 1.7729 -2.5420
H 1.2744 0.5340 -2.7946
H 2.3628 0.2067 -0.5722
H 2.0246 1.8692 -0.1412
H -0.4156 1.3947 -0.2476
H 1.2223 -0.3761 1.6057
H 0.8384 1.3131 1.8875
H -1.5654 0.8015 2.0106
H -0.7163 -0.2484 3.1541
H -2.2982 -0.2880 -0.2815
H -2.2060 -2.8809 0.1028
H -0.3749 -0.5831 -1.7829
H 0.4738 -1.5087 -0.5525

**CC[C@@H]1CCC(=O)[C@@H](OC(C)=O)C1, C10H16O3**

Rotational constants (GHz): 1.277, 0.534, 0.438

29
C10H16O3
C -2.1082 1.4474 1.9479
C -0.9111 1.9354 1.1439
C 0.3703 1.1355 1.3958
C 1.5614 1.7199 0.6316
C 1.4691 1.4747 -0.8814
C 1.2710 0.0050 -1.1530
O 2.0164 -0.6639 -1.8274
C 0.0766 -0.5932 -0.4226
O 0.0029 -1.9923 -0.6449
C -0.4186 -2.3489 -1.8807
C -0.2792 -3.8254 -2.0815
O -0.8508 -1.5637 -2.6821
C 0.2370 -0.3562 1.0730
H -2.9599 2.1132 1.8190
H -1.8722 1.4083 3.0121
H -2.4237 0.4513 1.6401
H -0.7057 2.9774 1.3999
H -1.1654 1.9318 0.0817
H 0.5892 1.2147 2.4648
H 1.6401 2.7909 0.8237
H 2.4818 1.2611 1.0001
H 2.3676 1.8040 -1.3979
H 0.6167 2.0175 -1.2967
H -0.8286 -0.1139 -0.8002
H -0.7926 -4.3594 -1.2852
H -0.6889 -4.0984 -3.0469
H 0.7760 -4.0866 -2.0346
H -0.6066 -0.8046 1.5961
H 1.1354 -0.8815 1.4052

**CC[C@@H]1CCC(=O)[C@@H](OC)C1, C9H16O2**

Rotational constants (GHz): 1.853, 0.703, 0.610

27
C9H16O2
C 0.3520 3.3290 -0.7565
C 1.1750 2.0933 -0.4178
C 0.3467 0.8260 -0.2265
C -0.6138 0.9352 0.9567
C -1.4202 -0.3541 1.1640
C -0.4750 -1.5168 1.3074
O -0.4381 -2.2413 2.2780
C 0.4967 -1.6766 0.1415
O -0.2134 -1.9215 -1.0594
C -0.8413 -3.1887 -1.0606
C 1.2680 -0.3790 -0.0382
H 0.9974 4.1772 -0.9798
H -0.2971 3.6198 0.0681
H -0.2762 3.1480 -1.6293
H 1.8983 1.9140 -1.2168
H 1.7580 2.2749 0.4903
H -0.2440 0.6594 -1.1327
H -1.3035 1.7669 0.8164
H -0.0368 1.1478 1.8630
H -2.0441 -0.5271 0.2840
H -2.0537 -0.3036 2.0466
H 1.1646 -2.5144 0.3664
H -1.5901 -3.2714 -0.2679
H -0.1072 -3.9876 -0.9278
H -1.3286 -3.2998 -2.0244
H 1.8899 -0.2229 0.8490
H 1.9366 -0.4867 -0.8937

**CC[C@@H]1CCC(=O)[C@H](OC)C1, C9H16O2**

Rotational constants (GHz): 1.769, 0.715, 0.544

27
C9H16O2
C 1.0205 -2.1511 -2.3499
C -0.1631 -2.1194 -1.3929
C -0.0016 -1.1401 -0.2331
C -1.1501 -1.2899 0.7610
C -1.0110 -0.3267 1.9428
C -0.8835 1.0902 1.4377
O -1.6442 1.9764 1.7515
C 0.2567 1.2912 0.4443
O 0.3183 2.5831 -0.0840
C 0.8070 3.5383 0.8388
C 0.0876 0.3080 -0.7106
H 0.8909 -2.9246 -3.1052
H 1.1445 -1.2030 -2.8704
H 1.9463 -2.3614 -1.8127
H -0.3162 -3.1183 -0.9774
H -1.0770 -1.8697 -1.9395
H 0.9327 -1.3854 0.2886
H -1.1982 -2.3166 1.1265
H -2.0940 -1.0909 0.2448
H -0.1067 -0.5777 2.5047
H -1.8627 -0.3765 2.6175
H 1.1921 1.0505 0.9759
H 0.1527 3.6267 1.7051
H 0.8428 4.4894 0.3163
H 1.8173 3.2719 1.1660
H -0.8250 0.5732 -1.2529
H 0.9239 0.4525 -1.3928

**CC[C@@H]1CCC(=O)[C@@H](SC)C1, C9H16OS**

Rotational constants (GHz): 1.458, 0.660, 0.517

27
C9H16OS
C 1.3551 2.9371 0.9909
C -0.0316 2.5314 0.5089
C -0.1087 1.1115 -0.0452
C -1.4790 0.8451 -0.6619
C -1.5739 -0.5544 -1.2704
C -1.1813 -1.6245 -0.2801
O -1.8110 -2.6528 -0.1419
C 0.0808 -1.3706 0.5190
S 1.5051 -1.7133 -0.5624
C 1.2953 -3.4906 -0.7726
C 0.1675 0.0662 1.0341
H 2.0927 2.8062 0.1985
H 1.3710 3.9833 1.2925
H 1.6774 2.3452 1.8462
H -0.7539 2.6321 1.3250
H -0.3545 3.2220 -0.2738
H 0.6480 1.0100 -0.8320
H -1.6949 1.5903 -1.4292
H -2.2421 0.9607 0.1145
H -2.5742 -0.7824 -1.6326
H -0.8811 -0.6261 -2.1126
H 0.1112 -2.0849 1.3416
H 0.3434 -3.7214 -1.2440
H 1.3617 -3.9989 0.1866
H 2.1077 -3.8226 -1.4143
H 1.1475 0.2148 1.4883
H -0.5784 0.1867 1.8268